A distorted molecule, calculated positions (pm) and forces (nN, ±0.014). Atoms in the order of the SMILES, hydrogens last

**OB(O)c1cccnc1F**

Energy above the relaxed shape: 60 zJ

15
positions, forces
O 105.5 260.3 0.9 -0.562 -2.213 0.556
B 35.9 162.0 -64.7 0.536 -0.532 1.550
O -17.3 175.0 -188.2 -0.487 -0.936 -0.252
C 11.8 20.9 2.2 0.109 -0.064 2.053
C -62.3 -78.4 -63.1 1.730 5.071 -4.036
C -77.1 -198.2 -7.6 -3.427 -7.028 0.025
C -34.8 -223.3 120.0 0.893 -0.599 2.591
N 30.7 -129.3 193.2 -0.323 -1.866 0.599
C 53.0 -17.1 135.3 0.287 3.573 -2.674
F 121.7 77.6 205.5 -0.890 -1.678 -0.511
H 112.5 341.3 -45.6 0.182 1.646 -0.930
H -0.8 258.4 -228.2 0.150 1.377 -0.858
H -94.6 -59.0 -168.6 0.255 -0.244 1.968
H -133.6 -280.7 -61.4 1.359 1.852 1.113
H -50.6 -320.6 173.1 0.190 1.642 -1.193